Computed bond dissociation enthalpy by substituent (gas phase, 298.15 K, ±0.5 kcal/mol):

| substituent | molecule | product | bond dissociation enthalpy (kcal/mol) |
| --- | --- | --- | --- |
| dimethylamino | CSc1c[nH]c(N(C)C)n1 | CSc1[c][nH]c(N(C)C)n1 + [H] | 111.9 |
| amino | CSc1c[nH]c(N)n1 | CSc1[c][nH]c(N)n1 + [H] | 113.3 |
| methoxy | COc1nc(SC)c[nH]1 | COc1nc(SC)[c][nH]1 + [H] | 114.9 |
| methylthio | CSc1c[nH]c(SC)n1 | CSc1[c][nH]c(SC)n1 + [H] | 114.9 |
| hydroxy | CSc1c[nH]c(O)n1 | CSc1[c][nH]c(O)n1 + [H] | 115.4 |
| mercapto | CSc1c[nH]c(S)n1 | CSc1[c][nH]c(S)n1 + [H] | 115.5 |
| vinyl | C=Cc1nc(SC)c[nH]1 | C=Cc1nc(SC)[c][nH]1 + [H] | 116.0 |
| phenyl | CSc1c[nH]c(-c2ccccc2)n1 | CSc1[c][nH]c(-c2ccccc2)n1 + [H] | 116.1 |
| chloro | CSc1c[nH]c(Cl)n1 | CSc1[c][nH]c(Cl)n1 + [H] | 117.2 |
| fluoro | CSc1c[nH]c(F)n1 | CSc1[c][nH]c(F)n1 + [H] | 117.2 |
| ethyl | CCc1nc(SC)c[nH]1 | CCc1nc(SC)[c][nH]1 + [H] | 117.5 |
| cyclopropyl | CSc1c[nH]c(C2CC2)n1 | CSc1[c][nH]c(C2CC2)n1 + [H] | 117.9 |
| benzyl | CSc1c[nH]c(Cc2ccccc2)n1 | CSc1[c][nH]c(Cc2ccccc2)n1 + [H] | 118.0 |
| acetoxy | CSc1c[nH]c(OC(C)=O)n1 | CSc1[c][nH]c(OC(C)=O)n1 + [H] | 118.0 |
| aminomethyl | CSc1c[nH]c(CN)n1 | CSc1[c][nH]c(CN)n1 + [H] | 118.4 |
| cyano | CSc1c[nH]c(C#N)n1 | CSc1[c][nH]c(C#N)n1 + [H] | 119.0 |
| methyl | CSc1c[nH]c(C)n1 | CSc1[c][nH]c(C)n1 + [H] | 121.0 |
| isopropyl | CSc1c[nH]c(C(C)C)n1 | CSc1[c][nH]c(C(C)C)n1 + [H] | 121.1 |
| tert-butyl | CSc1c[nH]c(C(C)(C)C)n1 | CSc1[c][nH]c(C(C)(C)C)n1 + [H] | 121.1 |
| hydroxymethyl | CSc1c[nH]c(CO)n1 | CSc1[c][nH]c(CO)n1 + [H] | 121.2 |
| formyl | CSc1c[nH]c(C=O)n1 | CSc1[c][nH]c(C=O)n1 + [H] | 121.2 |
| ethynyl | C#Cc1nc(SC)c[nH]1 | C#Cc1nc(SC)[c][nH]1 + [H] | 121.2 |
| acetyl | CSc1c[nH]c(C(C)=O)n1 | CSc1[c][nH]c(C(C)=O)n1 + [H] | 121.3 |
| H | CSc1c[nH]cn1 | CSc1[c][nH]cn1 + [H] | 121.3 |
| methoxycarbonyl | COC(=O)c1nc(SC)c[nH]1 | COC(=O)c1nc(SC)[c][nH]1 + [H] | 121.4 |
| bromo | CSc1c[nH]c(Br)n1 | CSc1[c][nH]c(Br)n1 + [H] | 121.4 |
| carbamoyl | CSc1c[nH]c(C(N)=O)n1 | CSc1[c][nH]c(C(N)=O)n1 + [H] | 121.6 |
| acetamido | CSc1c[nH]c(NC(C)=O)n1 | CSc1[c][nH]c(NC(C)=O)n1 + [H] | 121.7 |
| nitro | CSc1c[nH]c([N+](=O)[O-])n1 | CSc1[c][nH]c([N+](=O)[O-])n1 + [H] | 121.7 |
| methylsulfonyl | CSc1c[nH]c(S(C)(=O)=O)n1 | CSc1[c][nH]c(S(C)(=O)=O)n1 + [H] | 121.7 |
| trifluoromethyl | CSc1c[nH]c(C(F)(F)F)n1 | CSc1[c][nH]c(C(F)(F)F)n1 + [H] | 121.9 |
| carboxy | CSc1c[nH]c(C(=O)O)n1 | CSc1[c][nH]c(C(=O)O)n1 + [H] | 121.9 |